Electron affinities of radicals, calculated (gas phase, 298.15 K, from a machine-learned potential, ±0.5 kcal/mol)

radical                   anion                      electron affinity (kcal/mol)
COC(=O)[C]1CCCC(C2CC2)C1  COC(=O)[C-]1CCCC(C2CC2)C1  33.8
COC(=O)[CH]C(C)CCl        COC(=O)[CH-]C(C)CCl        47.0
[C]#CCC1=CC(CC#N)C1       [C-]#CCC1=CC(CC#N)C1       74.8
C#CCC1=CC([CH]C#N)C1      C#CCC1=CC([CH-]C#N)C1      35.9